Distorted molecules: calculated positions (pm), relaxed positions (pm), forces (nN, ±0.014) and work on the way back, half of force times distance (zJ); atoms in the order of the SMILES, hydrogens last

CO[C@@H](NCF)C(=O)O:

atom x y z x0 y0 z0 Fx Fy Fz work
C1 -49.5 -101.0 165.7 -57.6 -99.8 158.8 -10.033 -3.598 -7.979 66
O2 35.2 -1.0 133.1 35.7 3.6 127.9 3.761 3.868 -0.448 11
C3 24.3 68.2 7.4 18.9 59.2 -1.1 -0.561 -7.444 -2.306 45
N4 23.5 -30.1 -100.5 13.8 -38.2 -105.4 -7.508 -2.295 -2.362 51
C5 142.7 -89.5 -136.8 138.3 -83.5 -153.9 -13.456 6.245 -20.901 227
F6 195.1 27.3 -214.8 212.9 18.9 -213.9 3.090 -1.893 0.494 36
C7 -98.5 144.2 -11.7 -108.5 144.6 -6.3 8.557 2.096 22.607 19
O8 -175.1 156.5 -85.6 -174.9 158.8 -104.9 -14.312 1.317 -19.115 185
O9 -141.6 210.1 119.7 -136.7 205.4 109.4 -1.906 0.273 -7.211 32
H10 -54.5 -202.1 101.3 -40.5 -187.5 97.0 2.014 3.364 1.761 35
H11 -57.5 -129.9 264.7 -41.9 -123.9 263.4 1.164 0.208 3.350 8
H12 -166.8 -70.7 134.0 -160.5 -65.9 144.4 4.169 -0.505 1.744 21
H13 107.3 119.8 -26.1 103.7 127.5 -11.5 3.469 3.152 2.090 21
H14 -49.4 -5.3 -186.9 -51.3 -10.4 -177.5 4.594 -1.497 5.104 23
H15 199.6 -119.1 -73.6 198.9 -121.3 -71.9 11.334 -4.987 12.645 12
H16 124.9 -172.7 -232.0 123.0 -159.8 -229.6 0.825 3.475 5.024 28
H17 -81.1 184.2 180.1 -73.3 172.7 174.9 4.795 -1.783 5.501 15

Sum of the work: 834 zJ. Energy above the relaxed shape: 862 zJ

CN(C)[C@@H]1C[C@H]1c1ccccc1:

atom x y z x0 y0 z0 Fx Fy Fz work
C1 -197.5 177.1 -117.9 -197.5 177.1 -117.9 0.052 0.073 -0.116 0
N2 -207.2 127.3 18.0 -207.2 127.3 18.0 -0.614 0.381 -0.093 0
C3 -343.3 86.4 48.3 -343.3 86.4 48.3 -3.157 4.589 -0.616 0
C4 -116.3 18.8 38.9 -116.3 18.8 38.9 -0.098 -0.159 0.049 0
C5 -66.2 -4.9 178.1 -66.2 -4.9 178.1 0.037 -0.002 0.034 0
C6 25.8 51.8 72.9 25.8 51.8 72.9 0.007 0.023 0.041 0
C7 137.3 -30.4 18.0 137.3 -30.4 18.0 0.035 -0.037 -0.029 0
C8 158.1 -38.3 -119.8 158.1 -38.3 -119.8 -0.056 0.018 0.026 0
C9 262.9 -113.2 -171.8 262.9 -113.2 -171.8 0.027 0.004 -0.028 0
C10 349.0 -181.3 -86.4 349.0 -181.3 -86.4 0.023 -0.021 0.032 0
C11 329.4 -174.1 51.1 329.4 -174.1 51.1 -0.012 0.020 -0.037 0
C12 224.2 -99.1 102.7 224.2 -99.1 102.7 -0.034 0.011 -0.015 0
H13 -264.2 262.3 -130.6 -264.2 262.3 -130.6 0.006 -0.049 0.040 0
H14 -224.6 100.7 -192.5 -224.6 100.7 -192.5 -0.006 0.007 0.011 0
H15 -95.5 209.7 -137.5 -95.5 209.7 -137.5 0.012 -0.029 0.011 0
H16 -430.5 197.0 33.5 -410.4 171.4 36.9 4.346 -5.621 0.757 117
H17 -348.6 51.5 151.3 -348.6 51.5 151.3 -0.241 0.346 0.014 0
H18 -378.3 5.7 -17.8 -378.3 5.7 -17.8 -0.319 0.430 -0.117 0
H19 -131.2 -69.7 -23.4 -131.2 -69.7 -23.4 0.012 0.011 0.010 0
H20 -101.8 62.6 254.5 -101.8 62.6 254.5 -0.001 -0.001 -0.007 0
H21 -49.7 -107.1 209.0 -49.7 -107.1 209.0 -0.008 0.005 0.001 0
H22 45.5 158.0 82.0 45.5 158.0 82.0 -0.010 0.003 -0.001 0
H23 90.6 14.1 -186.4 90.6 14.1 -186.4 0.004 -0.003 0.000 0
H24 277.4 -118.6 -278.8 277.4 -118.6 -278.8 -0.008 0.001 0.018 0
H25 430.4 -240.0 -126.7 430.4 -240.0 -126.7 -0.009 0.010 0.002 0
H26 395.7 -227.0 118.1 395.7 -227.0 118.1 0.006 -0.004 0.006 0
H27 208.7 -93.8 209.6 208.7 -93.8 209.6 0.006 -0.008 0.011 0

Sum of the work: 117 zJ. Energy above the relaxed shape: 159 zJ